# Geometry, computed (isolated molecules, Å, at the energy minimum)

26
C10H12O4
C -2.61 1.23 -0.26
C 0.07 -0.55 1.30
C -0.85 0.52 0.82
C -0.23 -2.46 -0.10
H -0.04 2.46 1.34
C -0.80 1.87 0.87
H 0.19 -0.02 -1.47
C -0.67 -1.69 2.01
H 0.80 -0.09 1.95
H -2.26 3.36 0.00
H 2.75 0.67 -2.67
O 2.08 0.39 -0.73
H 1.43 -1.22 -1.87
H -3.52 1.07 -0.82
O -1.00 -2.65 0.99
O -0.33 -3.13 -1.09
H -0.04 -2.17 2.75
H -1.61 -1.38 2.47
C 1.08 -0.54 -1.09
C 0.74 -1.33 0.16
H 1.51 1.83 -2.11
H 3.17 1.92 -1.47
O -1.95 0.11 0.12
H 1.66 -1.78 0.54
C -1.96 2.34 0.16
C 2.39 1.24 -1.81

Structure: COC[C@@H]1C(=O)OC[C@@H]1c1ccco1

30
C12H18
C -1.33 1.76 0.20
H -2.67 0.93 -1.31
C 1.80 -0.47 0.37
C -0.11 -1.85 0.04
C -0.92 -0.73 0.03
H -1.28 3.90 0.39
C 2.16 -2.95 0.16
C 0.99 0.66 0.37
H 1.44 1.63 0.50
H 1.63 -3.81 0.56
C -0.57 3.07 0.40
H 2.87 -0.35 0.51
H -2.75 2.69 -1.14
H -1.99 -0.86 -0.10
H -2.94 0.72 1.23
H -0.04 3.09 1.35
C 1.27 -1.74 0.21
C 2.62 -3.27 -1.27
H 0.15 3.25 -0.41
C -0.39 0.56 0.20
H -1.83 1.56 2.30
H -0.55 -2.83 -0.09
H 3.03 -2.79 0.79
H 3.26 -4.15 -1.29
C -2.34 1.62 1.34
H 1.76 -3.45 -1.91
C -2.08 1.83 -1.13
H -1.38 1.94 -1.96
H -3.01 2.47 1.36
H 3.18 -2.43 -1.68

Structure: CCc1ccc(C(C)(C)C)cc1

20
C6H9N3O2
H 0.43 -0.50 -1.33
H -0.67 1.49 -0.21
C 2.23 2.37 -0.82
N 2.68 3.22 -0.19
O 1.81 -1.65 0.20
H -2.19 -1.89 2.24
H -0.43 -0.48 1.93
O -2.05 -0.58 -0.76
C 0.97 0.22 -0.72
H -3.44 -1.94 0.98
C -1.73 -0.85 0.38
H 0.85 1.72 -2.25
H 2.38 0.84 -2.24
N 2.04 -0.48 0.04
N -0.74 -0.17 1.02
C 1.62 1.29 -1.60
H 0.59 1.42 1.04
H -1.98 -2.91 0.81
C 0.02 0.83 0.32
C -2.38 -1.96 1.17

Structure: CC(=O)NC[C@@H](CC#N)N=O

28
C10H16O2
H 0.04 1.30 -1.67
O -1.23 -2.31 -2.70
C -1.44 0.61 1.06
H -0.06 -3.96 -2.23
H -1.82 1.41 0.42
H 1.08 0.52 3.07
C -0.92 1.10 2.42
C 0.27 -0.92 1.66
H -0.45 2.07 2.31
O 0.82 0.79 0.17
C -0.24 -3.28 -3.07
H -2.25 -0.12 1.19
H 0.69 -2.78 -3.35
H 1.29 -1.26 1.49
C 1.84 2.40 -1.24
H 2.50 1.65 -1.67
C -0.58 -0.94 -0.70
H -0.14 2.53 -0.41
H 2.34 2.83 -0.38
C -0.24 -0.12 0.46
H -0.18 -0.49 3.75
H 1.67 3.18 -1.97
H -0.64 -3.82 -3.91
C 0.53 1.77 -0.82
H -1.73 1.20 3.14
C -0.89 -1.60 -1.67
C 0.12 0.04 2.85
H -0.37 -1.79 1.78

Structure: CCOC1(C#COC)CCCC1

23
C10H10O3
C 3.11 -1.47 1.99
H 0.19 0.07 3.05
C -0.89 0.66 -2.88
C -1.70 -0.28 -3.71
C 0.68 0.50 -1.10
C -0.53 0.05 0.99
H -2.18 0.26 -4.52
H 3.59 -2.35 2.33
C 1.90 0.73 1.10
H -1.97 -0.49 4.05
C 0.61 0.41 0.37
O 1.63 0.89 -1.72
H 1.69 1.39 1.94
C 2.57 -0.47 1.59
C -1.86 -0.39 2.98
H -1.40 -0.15 0.38
H 2.56 1.27 0.42
H -1.03 -1.04 -4.12
O -0.46 0.02 -1.73
O -0.66 1.81 -3.11
H -2.74 -0.55 2.38
C -0.68 -0.08 2.42
H -2.44 -0.78 -3.09

Structure: C#CC/C(=C\C=C)C(=O)OC(C)=O

18
C5H11OP
H 0.30 2.82 -0.76
P 0.00 0.87 0.66
H 1.84 1.94 -0.58
C -0.72 -1.51 -0.54
C 1.36 0.01 1.53
H 1.04 -0.98 1.83
H 1.22 2.96 0.73
H -2.61 -0.73 0.09
C 0.94 2.28 -0.06
H 2.25 -0.09 0.90
O -0.06 -2.49 -0.26
H -2.60 -1.37 -1.55
H -0.66 0.35 -1.61
H 1.62 0.57 2.43
C -0.07 -0.20 -0.87
C -2.23 -1.54 -0.53
H 0.94 -0.38 -1.24
H -2.58 -2.50 -0.17

Structure: CC(=O)CP(C)C